Computed conformers (gas phase, atoms numbered as in the SMILES, hydrogens last, ±0.1 kcal/mol)

**C(=N\[C@@H]1C[C@@H]2CCCN[C@@H]21)/[C@H]1CCN[C@H]2CCC[C@@H]21**

conformer	shape	relative energy (kcal/mol)
1	C1-N2-C3-C4 -11°; N2-C1-C11-C12 128°	0.00
2	C1-N2-C3-C4 -121°; N2-C1-C11-C12 129°; hydrogen bond N9-H···N2 2.24 Å	0.31
3	C1-N2-C3-C4 -123°; N2-C1-C11-C12 -106°	1.54
4	C1-N2-C3-C4 -122°; N2-C1-C11-C12 115°	1.73
5	C1-N2-C3-C4 149°; N2-C1-C11-C12 -6°	3.01

**C=C(C)C/C(O)=C\CN**

conformer	shape	relative energy (kcal/mol)
1	C1-C2-C4-C5 110°; C2-C4-C5-O6 -54°; C4-C5-O6-H17 15°; C5-C7-C8-N9 -110°; C7-C8-N9-H21 -64°	0.00
2	C1-C2-C4-C5 -109°; C2-C4-C5-O6 55°; C4-C5-O6-H17 -17°; C5-C7-C8-N9 -111°; C7-C8-N9-H21 53°	0.07
3	C1-C2-C4-C5 117°; C2-C4-C5-O6 95°; C4-C5-O6-H17 -178°; C5-C7-C8-N9 97°; C7-C8-N9-H21 59°	0.32
4	C1-C2-C4-C5 -109°; C2-C4-C5-O6 53°; C4-C5-O6-H17 -14°; C5-C7-C8-N9 -70°; C7-C8-N9-H21 -50°	0.45
5	C1-C2-C4-C5 112°; C2-C4-C5-O6 -78°; C4-C5-O6-H17 176°; C5-C7-C8-N9 122°; C7-C8-N9-H21 178°	0.71

**CC#CCC(O)(O)CC**

conformer	shape	relative energy (kcal/mol)
1	C3-C4-C5-O6 -49°; C4-C5-O6-H15 47°; C4-C5-O7-H16 -168°; C4-C5-C8-C9 -59°	0.00
2	C3-C4-C5-O6 49°; C4-C5-O6-H15 -48°; C4-C5-O7-H16 169°; C4-C5-C8-C9 59°	0.03
3	C3-C4-C5-O6 61°; C4-C5-O6-H15 -49°; C4-C5-O7-H16 49°; C4-C5-C8-C9 -180°	0.04
4	C3-C4-C5-O6 63°; C4-C5-O6-H15 -49°; C4-C5-O7-H16 48°; C4-C5-C8-C9 -62°	0.28
5	C3-C4-C5-O6 -69°; C4-C5-O6-H15 175°; C4-C5-O7-H16 63°; C4-C5-C8-C9 58°	1.15

**O=C(Cc1ncno1)N[C@@H]1CC[C@@H]2CSCC[C@@H]21**

conformer	shape	relative energy (kcal/mol)
1	O1-C2-C3-C4 158°; C2-C3-C4-N5 45°; O1-C2-N9-C10 1°; C2-N9-C10-C11 -165°; C12 on C13 axial; C10 on C18 equatorial; hydrogen bond N9-H···N5 2.08 Å	0.00
2	O1-C2-C3-C4 -138°; C2-C3-C4-N5 97°; O1-C2-N9-C10 6°; C2-N9-C10-C11 -171°; C12 on C13 axial; C10 on C18 equatorial	1.27
3	O1-C2-C3-C4 4°; C2-C3-C4-N5 -99°; O1-C2-N9-C10 2°; C2-N9-C10-C11 -169°; C12 on C13 axial; C10 on C18 equatorial	3.07
4	O1-C2-C3-C4 16°; C2-C3-C4-N5 -106°; O1-C2-N9-C10 3°; C2-N9-C10-C11 -170°; C12 on C13 axial; C10 on C18 equatorial	3.10